Calculated effects of one substituent (isolated molecules, 298.15 K, ±2 kJ/mol)

Deprotonation enthalpy:

substituent: molecule; product; deprotonation enthalpy (kJ/mol)
H: CC(=O)CC(C)(N)O; CC(=O)CC(C)([NH-])O; 1583
methoxymethyl: COCCC(N)(O)CC(C)=O; COCCC([NH-])(O)CC(C)=O; 1577
fluoro: CC(=O)CC(N)(O)CF; CC(=O)CC([NH-])(O)CF; 1554
dimethylamino: CC(=O)CC(N)(O)CN(C)C; CC(=O)CC([NH-])(O)CN(C)C; 1571
cyano: CC(=O)CC(N)(O)CC#N; CC(=O)CC([NH-])(O)CC#N; 1533

Hydrolysis of the C(=O)-O bond with O:

substituent: molecule; product; reaction enthalpy (kJ/mol)
methylthio: CSCNC(=O)OCC(C)C; CC(C)CO + CSCNC(=O)O; 20
bromo: CC(C)COC(=O)NCBr; CC(C)CO + O=C(O)NCBr; 20
methyl: CCNC(=O)OCC(C)C; CC(C)CO + CCNC(=O)O; 18
chloro: CC(C)COC(=O)NCCl; CC(C)CO + O=C(O)NCCl; 20
benzyl: CC(C)COC(=O)NCCc1ccccc1; CC(C)CO + O=C(O)NCCc1ccccc1; 18